Bonds broken and formed (computed, gas phase, 298.15 K, bond dissociation enthalpies in kJ/mol, from a machine-learned potential, ±2 kJ/mol)

CCCC(C=O)C1CC1 + hydrogen ([H][H]) -> CCC(C=O)C1CC1 + methane (C): ΔH -54.0 kJ/mol
  broken: C-C in CCCC(C=O)C1CC1 373.0, H-H in hydrogen ([H][H]) 435.4
  formed: C-H in CCC(C=O)C1CC1 424.4, C-H in methane (C) 438.0

CN(C)C(C=O)CS + ammonia (N) -> CN(C)N + O=CCCS: ΔH 94.6 kJ/mol
  broken: N-C in CN(C)C(C=O)CS 285.3, N-H in ammonia (N) 448.6
  formed: N-N in CN(C)N 260.9, C-H in O=CCCS 378.4